Computed conformers (isolated molecules, atoms numbered as in the SMILES, hydrogens last, machine-learned potential, ±0.4 kJ/mol)

C1C[C@@H]2CC[C@@]3(Cc4nnns4)NCC[C@]23C1:

{"conformer": "1", "shape": "C5-C6-C7-C8 64°; C6-C7-C8-N9 -128°", "relative_energy_kj_per_mol": 0.00}
{"conformer": "2", "shape": "C5-C6-C7-C8 57°; C6-C7-C8-N9 65°", "relative_energy_kj_per_mol": 9.59}
{"conformer": "3", "shape": "C5-C6-C7-C8 51°; C6-C7-C8-N9 -109°", "relative_energy_kj_per_mol": 14.13}
{"conformer": "4", "shape": "C5-C6-C7-C8 91°; C6-C7-C8-N9 123°", "relative_energy_kj_per_mol": 20.38}

C1C[C@@H]2CC[C@]3(Cc4nnns4)NCC[C@@]23C1:

{"conformer": "1", "shape": "C5-C6-C7-C8 -64°; C6-C7-C8-N9 128°", "relative_energy_kj_per_mol": 0.00}
{"conformer": "2", "shape": "C5-C6-C7-C8 -69°; C6-C7-C8-N9 134°", "relative_energy_kj_per_mol": 2.28}
{"conformer": "3", "shape": "C5-C6-C7-C8 -63°; C6-C7-C8-N9 -67°", "relative_energy_kj_per_mol": 8.58}
{"conformer": "4", "shape": "C5-C6-C7-C8 -70°; C6-C7-C8-N9 -69°; hydrogen bond N13-H···N9 2.29 Å", "relative_energy_kj_per_mol": 12.26}
{"conformer": "5", "shape": "C5-C6-C7-C8 -65°; C6-C7-C8-N9 99°", "relative_energy_kj_per_mol": 13.77}

C1C[C@@H]2CC[C@@H]3[C@@H](C[C@@H]3NC[C@H]3CCNC3)[C@H]2C1:

{"conformer": "1", "shape": "C8-C9-N10-C11 179°; C9-N10-C11-C12 177°; N10-C11-C12-C13 179°; C2 on C3 equatorial; C9 on C6 axial; C8 on C7 axial; C18 on C17 equatorial", "relative_energy_kj_per_mol": 0.00}
{"conformer": "2", "shape": "C8-C9-N10-C11 -174°; C9-N10-C11-C12 -175°; N10-C11-C12-C13 62°; C2 on C3 equatorial; C9 on C6 axial; C8 on C7 axial; C18 on C17 equatorial", "relative_energy_kj_per_mol": 0.37}
{"conformer": "3", "shape": "C8-C9-N10-C11 -173°; C9-N10-C11-C12 176°; N10-C11-C12-C13 68°; C2 on C3 equatorial; C9 on C6 axial; C8 on C7 axial; C18 on C17 equatorial", "relative_energy_kj_per_mol": 0.82}
{"conformer": "4", "shape": "C8-C9-N10-C11 -175°; C9-N10-C11-C12 178°; N10-C11-C12-C13 -57°; C2 on C3 equatorial; C9 on C6 axial; C8 on C7 axial; C18 on C17 equatorial", "relative_energy_kj_per_mol": 3.39}
{"conformer": "5", "shape": "C8-C9-N10-C11 160°; C9-N10-C11-C12 76°; N10-C11-C12-C13 67°; C2 on C3 equatorial; C9 on C6 axial; C8 on C7 axial; C18 on C17 equatorial", "relative_energy_kj_per_mol": 3.59}

C1C[C@@H]2CC[C@@H]3C[C@@H](COc4nnsn4)CCC[C@@H]3[C@H]2C1:

{"conformer": "1", "shape": "C7-C8-C9-O10 -165°; C8-C9-O10-C11 80°; C9-O10-C11-N12 -178°; C2 on C3 equatorial; C7 on C6 axial; C18 on C19 equatorial; C21 on C20 equatorial", "relative_energy_kj_per_mol": 0.00}
{"conformer": "2", "shape": "C7-C8-C9-O10 -53°; C8-C9-O10-C11 113°; C9-O10-C11-N12 13°; C2 on C3 equatorial; C7 on C6 axial; C18 on C19 equatorial; C21 on C20 equatorial", "relative_energy_kj_per_mol": 0.77}
{"conformer": "3", "shape": "C7-C8-C9-O10 -165°; C8-C9-O10-C11 -176°; C9-O10-C11-N12 -4°; C2 on C3 equatorial; C7 on C6 axial; C18 on C19 equatorial; C21 on C20 equatorial", "relative_energy_kj_per_mol": 3.20}
{"conformer": "4", "shape": "C7-C8-C9-O10 -172°; C8-C9-O10-C11 78°; C9-O10-C11-N12 3°; C2 on C3 equatorial; C7 on C6 axial; C18 on C19 equatorial; C21 on C20 equatorial", "relative_energy_kj_per_mol": 6.07}
{"conformer": "5", "shape": "C7-C8-C9-O10 -53°; C8-C9-O10-C11 -76°; C9-O10-C11-N12 -5°; C2 on C3 equatorial; C7 on C6 axial; C18 on C19 equatorial; C21 on C20 equatorial", "relative_energy_kj_per_mol": 7.01}

C1C[C@@H]2CC[C@@H]3C[C@H](COc4nnsn4)CCC[C@@H]3[C@H]2C1:

{"conformer": "1", "shape": "C7-C8-C9-O10 179°; C8-C9-O10-C11 -79°; C9-O10-C11-N12 177°", "relative_energy_kj_per_mol": 0.00}
{"conformer": "2", "shape": "C7-C8-C9-O10 57°; C8-C9-O10-C11 76°; C9-O10-C11-N12 6°", "relative_energy_kj_per_mol": 2.72}
{"conformer": "3", "shape": "C7-C8-C9-O10 -180°; C8-C9-O10-C11 -78°; C9-O10-C11-N12 -6°", "relative_energy_kj_per_mol": 3.17}
{"conformer": "4", "shape": "C7-C8-C9-O10 64°; C8-C9-O10-C11 -177°; C9-O10-C11-N12 -1°", "relative_energy_kj_per_mol": 3.64}
{"conformer": "5", "shape": "C7-C8-C9-O10 171°; C8-C9-O10-C11 -178°; C9-O10-C11-N12 -180°; C2 on C3 equatorial; C7 on C6 axial; C18 on C19 equatorial; C21 on C20 equatorial", "relative_energy_kj_per_mol": 5.78}

C1C[C@@H]2CC[C@H]3C[C@@H](COc4nnsn4)CCC[C@@H]3[C@H]2C1:

{"conformer": "1", "shape": "C7-C8-C9-O10 -170°; C8-C9-O10-C11 -180°; C9-O10-C11-N12 178°; C2 on C3 equatorial; C7 on C6 equatorial; C18 on C19 equatorial; C21 on C20 equatorial", "relative_energy_kj_per_mol": 0.00}
{"conformer": "2", "shape": "C7-C8-C9-O10 67°; C8-C9-O10-C11 179°; C9-O10-C11-N12 180°; C2 on C3 equatorial; C7 on C6 equatorial; C18 on C19 equatorial; C21 on C20 equatorial", "relative_energy_kj_per_mol": 1.57}
{"conformer": "3", "shape": "C7-C8-C9-O10 -61°; C8-C9-O10-C11 -78°; C9-O10-C11-N12 -4°; C2 on C3 equatorial; C7 on C6 equatorial; C18 on C19 equatorial; C21 on C20 equatorial", "relative_energy_kj_per_mol": 1.72}
{"conformer": "4", "shape": "C7-C8-C9-O10 -52°; C8-C9-O10-C11 -78°; C9-O10-C11-N12 177°; C2 on C3 equatorial; C7 on C6 equatorial; C18 on C19 equatorial; C21 on C20 equatorial", "relative_energy_kj_per_mol": 2.15}
{"conformer": "5", "shape": "C7-C8-C9-O10 -62°; C8-C9-O10-C11 -81°; C9-O10-C11-N12 178°; C2 on C3 equatorial; C7 on C6 equatorial; C18 on C19 equatorial; C21 on C20 equatorial", "relative_energy_kj_per_mol": 2.67}